## Enthalpies of isomers (calculated, isolated molecules, 298.15 K)

### C10H13NO2S (±0.6 kcal/mol)

isomer: enthalpy above the lowest of these (kcal/mol)
- COC(=O)c1cc(N(C)C)ccc1S: 0.0
- C=Cc1cccc(S(=O)(=O)NCC)c1: 11.8
- O=C(C[C@H]1CCNCS1)c1ccco1: 14.4
- O=S(=O)(Nc1ccccc1)C1CCC1: 15.3
- CNS(=O)(=O)c1cccc(C2CC2)c1: 20.4
- O=S(=O)(NCC1CC1)c1ccccc1: 21.8

### C8H10N8O4S (±0.9 kcal/mol)

- CCOc1cnc(NS(=O)(=O)c2nnn[nH]2)c(C(N)=O)n1: 0.0
- Cn1nc(Sc2c[nH]c(NO/C=N/OC(=O)O)n2)nc1N: 33.2

### C4H3BrClNO2 (±0.19 kcal/mol)

- O=C1NC(=O)[C@H](Br)[C@H]1Cl: 0.0
- O=C1NC(=O)[C@@H](Br)[C@H]1Cl: 2.3

### C11H15F3N4 (±0.3 kcal/mol)

- Cn1ccc(/N=C/[C@H]2CC[C@H](C(F)(F)F)NC2)n1: 0.0
- Cn1ccc(/N=C\[C@H]2CC[C@H](C(F)(F)F)NC2)n1: 1.5
- Cn1ccc(/N=C/[C@H]2CC[C@@H](C(F)(F)F)NC2)n1: 2.4

### C4H8O5S (±0.5 kcal/mol)

- CS(=O)(=O)[C@H](O)CC(=O)O: 0.0
- C[S@](=O)CC(O)(O)C(=O)O: 5.5
- CCC(=O)COS(=O)(=O)O: 6.7
- CS(=O)(=O)CC(=O)OCO: 8.8
- CS(=O)(=O)CC(=O)C(O)O: 16.2
- CS(=O)(=O)COC(=O)CO: 18.0
- CS(=O)(=O)[C@H](O)[C@@H](O)C=O: 24.6
- CS(=O)(=O)CC(=O)COO: 79.4

### C6H11NO3S (±0.2 kcal/mol)

- CO[C@H]1COCS[C@@H]1C(N)=O: 0.0
- CO[C@H]1COCS[C@H]1C(N)=O: 0.8